## Conformers (computed, gas phase, atoms numbered as in the SMILES, hydrogens last, from a machine-learned potential, ±0.4 kJ/mol)

### O=CCNCO

conformer: shape, relative energy (kJ/mol)
1: O1-C2-C3-N4 4°; C2-C3-N4-C5 85°; C3-N4-C5-O6 -47°; N4-C5-O6-H13 -52°, 0.0
2: O1-C2-C3-N4 -7°; C2-C3-N4-C5 62°; C3-N4-C5-O6 -89°; N4-C5-O6-H13 51°; hydrogen bond O6-H···O1 1.92 Å, 3.5
3: O1-C2-C3-N4 -10°; C2-C3-N4-C5 151°; C3-N4-C5-O6 -56°; N4-C5-O6-H13 -71°, 5.0
4: O1-C2-C3-N4 5°; C2-C3-N4-C5 78°; C3-N4-C5-O6 76°; N4-C5-O6-H13 52°, 6.1
5: O1-C2-C3-N4 5°; C2-C3-N4-C5 71°; C3-N4-C5-O6 167°; N4-C5-O6-H13 -47°, 11.6

### C=CC=C=CCC1CC1

1: C1-C2-C3-C4 -179°; C4-C5-C6-C7 -117°; C5-C6-C7-C8 -153°, 0.0
2: C1-C2-C3-C4 -180°; C4-C5-C6-C7 -120°; C5-C6-C7-C8 -83°, 0.0
3: C1-C2-C3-C4 180°; C4-C5-C6-C7 -114°; C5-C6-C7-C8 82°, 0.6
4: C1-C2-C3-C4 -179°; C4-C5-C6-C7 108°; C5-C6-C7-C8 -42°, 3.7

### CC(=O)C[C@H]1C=CC=CC1=O

1: C1-C2-C4-C5 140°; C2-C4-C5-C6 157°, 0.0
2: C1-C2-C4-C5 -177°; C2-C4-C5-C6 70°, 0.4
3: C1-C2-C4-C5 -172°; C2-C4-C5-C6 -69°, 1.2
4: C1-C2-C4-C5 -56°; C2-C4-C5-C6 -51°, 5.6
5: C1-C2-C4-C5 -51°; C2-C4-C5-C6 172°, 11.0

### O/N=C/c1ncnc(N/C(=N/c2ccncn2)C(F)(F)F)n1

1: H23-O1-N2-C3 -180°; N2-C3-C4-N5 -180°; N7-C8-N9-C10 -10°; C8-N9-C10-N11 -18°; C10-N11-C12-C13 131°, 0.0
2: H23-O1-N2-C3 180°; N2-C3-C4-N5 -2°; N7-C8-N9-C10 -173°; C8-N9-C10-N11 17°; C10-N11-C12-C13 -131°, 0.0
3: H23-O1-N2-C3 -180°; N2-C3-C4-N5 179°; N7-C8-N9-C10 -170°; C8-N9-C10-N11 17°; C10-N11-C12-C13 -133°, 0.1
4: H23-O1-N2-C3 -180°; N2-C3-C4-N5 1°; N7-C8-N9-C10 9°; C8-N9-C10-N11 17°; C10-N11-C12-C13 -131°, 1.5

### C[Si](C)(C)[C@]1(CCCc2ccc[nH]2)CN[C@H](Br)C1

1: C1-Si2-C5-C6 -53°; Si2-C5-C6-C7 -174°; C5-C6-C7-C8 176°; C6-C7-C8-C9 -66°; C7-C8-C9-C10 -38°, 0.0
2: C1-Si2-C5-C6 -155°; Si2-C5-C6-C7 -61°; C5-C6-C7-C8 -80°; C6-C7-C8-C9 -55°; C7-C8-C9-C10 -103°; hydrogen bond N13-H···N15 2.09 Å, 1.8
3: C1-Si2-C5-C6 -78°; Si2-C5-C6-C7 57°; C5-C6-C7-C8 170°; C6-C7-C8-C9 177°; C7-C8-C9-C10 1°, 2.3
4: C1-Si2-C5-C6 163°; Si2-C5-C6-C7 57°; C5-C6-C7-C8 168°; C6-C7-C8-C9 175°; C7-C8-C9-C10 -117°, 2.6
5: C1-Si2-C5-C6 -62°; Si2-C5-C6-C7 -78°; C5-C6-C7-C8 171°; C6-C7-C8-C9 57°; C7-C8-C9-C10 -122°, 5.9

### C[Si](C)(C)[C@]1(CCCc2ccc[nH]2)CN[C@@H](Br)C1

1: C1-Si2-C5-C6 54°; Si2-C5-C6-C7 177°; C5-C6-C7-C8 -173°; C6-C7-C8-C9 61°; C7-C8-C9-C10 -117°, 0.0
2: C1-Si2-C5-C6 -164°; Si2-C5-C6-C7 -61°; C5-C6-C7-C8 -175°; C6-C7-C8-C9 -61°; C7-C8-C9-C10 -77°, 0.1
3: C1-Si2-C5-C6 -50°; Si2-C5-C6-C7 -62°; C5-C6-C7-C8 -159°; C6-C7-C8-C9 66°; C7-C8-C9-C10 -109°, 3.4
4: C1-Si2-C5-C6 173°; Si2-C5-C6-C7 168°; C5-C6-C7-C8 168°; C6-C7-C8-C9 173°; C7-C8-C9-C10 -150°, 3.4
5: C1-Si2-C5-C6 79°; Si2-C5-C6-C7 -61°; C5-C6-C7-C8 -173°; C6-C7-C8-C9 -179°; C7-C8-C9-C10 -110°, 4.4